**Computed bonds broken and formed (gas phase, 298.15 K, bond dissociation enthalpies in kJ/mol, machine-learned potential, ±2 kJ/mol)**

CCC1CC(S(C)(=O)=O)CCC1=O + Cl (hydrogen chloride) -> CS(=O)(=O)C1CCC(=O)C(Cl)C1 + CC (ethane): ΔH 32.8 kJ/mol
  broken: C-C in CCC1CC(S(C)(=O)=O)CCC1=O 337.3, Cl-H in Cl (hydrogen chloride) 431.1
  formed: C-Cl in CS(=O)(=O)C1CCC(=O)C(Cl)C1 312.8, C-H in CC (ethane) 422.8